**Bonds broken and formed, calculated (isolated molecules, 298.15 K, bond dissociation enthalpies in kJ/mol, ±2 kJ/mol)**

CNCCN + ClCl (chlorine) -> NCCNCCl + Cl (hydrogen chloride): ΔH -143 kJ/mol
  broken: C-H in CNCCN 383, Cl-Cl in ClCl (chlorine) 242
  formed: C-Cl in NCCNCCl 337, H-Cl in Cl (hydrogen chloride) 431

COC(=O)C(C)C(=O)O + CCl (chloromethane) -> CCC(C(=O)O)C(=O)OC + Cl (hydrogen chloride): ΔH -31 kJ/mol
  broken: C-H in COC(=O)C(C)C(=O)O 431, C-Cl in CCl (chloromethane) 350
  formed: C-C in CCC(C(=O)O)C(=O)OC 381, H-Cl in Cl (hydrogen chloride) 431

Cc1coc(C2CC2)n1 + Br (hydrogen bromide) -> Cc1coc(Br)n1 + C1CC1 (cyclopropane): ΔH 71 kJ/mol
  broken: C-C in Cc1coc(C2CC2)n1 512, Br-H in Br (hydrogen bromide) 365
  formed: C-Br in Cc1coc(Br)n1 351, C-H in C1CC1 (cyclopropane) 455